Geometry and vibrations (computed, isolated molecules, Å, at the energy minimum):

C#C[C@@H](O)CC1(/N=C\c2nc(C=O)nnc2O)CC1, C12H12N4O3:

31
C#C[C@@H](O)CC1(/N=C\c2nc(C=O)nnc2O)CC1 C12H12N4O3
H -0.7428 2.0088 -2.0926
O -0.7707 2.2249 3.5935
H -1.0430 2.6308 1.0916
H 2.7058 1.8282 -0.7641
N -0.6443 -0.6311 1.4794
H 2.0710 0.4137 1.1738
N -0.9315 0.0232 4.1401
C -0.5122 1.7190 0.8339
C -0.6274 0.6329 1.8392
H 2.7843 0.3582 -1.8458
C -0.7708 -0.5551 -3.9353
H -0.9309 -3.6394 2.9990
H 2.1016 -1.0913 0.1462
C 1.9411 -0.0243 0.1941
H 0.7736 -1.1911 -1.8893
N 0.1178 1.7088 -0.2720
C -0.7844 -1.5239 2.4742
C 0.8949 0.5624 -0.7005
H -0.8952 2.2373 4.5518
H -0.7728 -0.6963 -1.2122
C 0.1452 -0.3270 -1.6681
N -0.9290 -1.2562 3.7625
H 0.7518 0.7654 -3.4117
C -0.7682 -2.9802 2.1341
O -1.0956 1.4591 -2.8038
C -0.1835 0.3882 -2.9809
H -1.6362 -2.0685 -5.3824
C -1.2256 -1.3649 -4.7022
O -0.5814 -3.3937 1.0192
C 2.3396 0.8365 -0.9853
C -0.7811 0.9454 3.2132

Frequencies (harmonic, cm-1): 17, 35, 46, 65, 70, 87, 119, 138, 156, 182, 206, 226, 246, 279, 290, 317, 377, 380, 416, 426, 445, 487, 508, 525, 540, 561, 568, 588, 641, 642, 669, 672, 699, 712, 782, 789, 819, 863, 874, 905, 932, 940, 956, 987, 1007, 1014, 1034, 1056, 1061, 1082, 1114, 1152, 1175, 1191, 1206, 1225, 1285, 1296, 1309, 1316, 1363, 1379, 1394, 1420, 1427, 1460, 1464, 1466, 1473, 1511, 1580, 1600, 1680, 1778, 2181, 2994, 2998, 3058, 3118, 3135, 3139, 3141, 3224, 3238, 3465, 3722, 3754
Zero-point energy: 6.315 eV
Entropy at 298.15 K (vibrations below 60 cm^-1 counted as 60): 569.2 J/(mol K)
Rotational constants (GHz): 0.577, 0.250, 0.208

C#C[C@@H](O)C[C@]1(/N=N/c2ccccc2)CNN(C(=O)NN)[C@H]1C#C, C16H18N6O2:

42
C#C[C@@H](O)C[C@]1(/N=N/c2ccccc2)CNN(C(=O)NN)[C@H]1C#C C16H18N6O2
H 2.4958 -1.0826 5.2665
H 2.7997 1.0061 -4.9884
H -1.5508 1.6991 -0.3766
H -1.4773 0.9644 -2.4530
H -1.2926 -2.0065 0.3071
H -3.6617 -0.5354 -2.5666
H 0.5516 1.9761 -3.8989
C -3.2379 -2.5284 -1.2513
H 0.0057 2.2979 6.1172
H 0.6672 -1.7236 -1.3377
C 3.1105 0.1728 -0.4312
C -0.0593 1.5679 4.1009
N 0.1824 -0.2760 1.1625
C -0.3760 -0.1572 -0.1930
C 2.0298 -0.2221 -0.7880
O -3.0268 -0.2527 -1.9039
H 1.6358 0.5946 6.8648
H -1.5772 -1.6967 -2.2125
C 1.3404 -0.3496 3.6224
N 1.9229 1.3992 -5.3170
H 1.7067 -1.0713 2.9079
C 0.4133 0.6094 3.2125
O 1.9633 -0.7901 -3.6812
C -0.5985 1.2770 -0.6839
H -4.6914 -4.2432 -0.9576
H -2.3482 -0.6168 0.5223
H -0.7651 2.3044 3.7438
N -0.0962 0.7001 1.8807
C 1.7754 -0.3467 4.9386
C -1.6120 -1.0668 -0.1466
C 0.6857 -0.6424 -1.2061
N 0.2426 0.0219 -2.4362
H 4.0731 0.5050 -0.1305
H 1.6651 0.8481 -6.1261
C -4.0129 -3.4383 -1.0979
N 0.9569 1.1572 -4.3223
C 0.3761 1.5589 5.4214
N -0.5407 1.2040 -2.1467
C 1.1383 0.0861 -3.4937
C 1.2918 0.6015 5.8402
H 0.2076 1.9036 -0.3055
C -2.3130 -1.4089 -1.4566

Frequencies (harmonic, cm-1): 16, 25, 40, 48, 53, 63, 66, 93, 116, 127, 145, 154, 169, 188, 191, 213, 224, 238, 269, 277, 286, 289, 324, 336, 350, 394, 408, 415, 461, 495, 497, 514, 541, 555, 576, 600, 623, 636, 638, 647, 652, 666, 682, 701, 729, 773, 781, 789, 836, 858, 862, 891, 899, 937, 946, 963, 980, 990, 995, 1011, 1018, 1033, 1041, 1052, 1066, 1094, 1096, 1111, 1126, 1141, 1171, 1175, 1180, 1216, 1229, 1250, 1270, 1280, 1314, 1324, 1327, 1334, 1339, 1345, 1359, 1362, 1370, 1382, 1436, 1471, 1489, 1498, 1518, 1519, 1538, 1571, 1639, 1647, 1710, 1750, 2172, 2174, 3037, 3050, 3079, 3085, 3102, 3149, 3184, 3194, 3201, 3211, 3218, 3459, 3461, 3468, 3492, 3544, 3606, 3833
Zero-point energy: 9.035 eV
Entropy at 298.15 K (vibrations below 60 cm^-1 counted as 60): 675.4 J/(mol K)
Rotational constants (GHz): 0.332, 0.145, 0.115

C#C[C@@H](O)C[N@@]1[C@@H]2C[C@H](N(O)C=C)C[C@@H]21, C11H16N2O2:

31
C#C[C@@H](O)C[N@@]1[C@@H]2C[C@H](N(O)C=C)C[C@@H]21 C11H16N2O2
H -0.4606 2.4712 -1.6476
C -1.2625 -1.2979 1.1364
C -1.6685 0.9824 0.3562
C 3.1423 1.5246 0.9020
H 0.0543 3.1125 -0.0686
H -0.6937 -0.2761 2.9569
H -1.8259 -1.9203 1.8283
H 0.0675 -2.9592 -2.2577
C -0.5059 1.0129 1.2772
O 1.6410 1.0382 -2.1770
H -2.2907 1.8547 0.2014
H -0.2248 1.9113 1.8100
H 3.7729 1.3088 1.7284
C 0.5138 -1.8410 -0.5195
C -2.2519 -0.4077 0.3355
H 0.6873 -0.6804 1.9524
N -0.3110 1.0102 -0.1760
H 1.9394 2.9699 -1.6938
O -1.4565 -3.0697 -0.3476
C 0.7416 -2.2819 -1.7599
H 1.1972 -1.1555 -0.0410
H 1.6332 -1.9582 -2.2748
H 1.0888 0.3155 -1.8471
H -2.3813 -0.7874 -0.6768
N -0.5043 -2.2666 0.3386
C -0.3457 -0.3380 1.9253
C 1.5797 2.0627 -1.2082
C 2.4470 1.7732 -0.0515
H -1.2312 -3.9606 -0.0656
C 0.1360 2.2638 -0.7586
H -3.2275 -0.4112 0.8228

Frequencies (harmonic, cm-1): 32, 57, 62, 94, 121, 153, 174, 213, 232, 250, 267, 293, 303, 335, 367, 380, 429, 468, 498, 552, 568, 592, 642, 664, 670, 686, 724, 734, 763, 789, 849, 854, 876, 887, 922, 934, 962, 987, 996, 1011, 1016, 1057, 1061, 1095, 1099, 1123, 1148, 1181, 1188, 1201, 1216, 1255, 1268, 1288, 1295, 1326, 1340, 1343, 1356, 1363, 1373, 1387, 1414, 1426, 1442, 1458, 1483, 1490, 1500, 1682, 2166, 2991, 3058, 3061, 3078, 3086, 3087, 3114, 3117, 3160, 3173, 3174, 3213, 3273, 3460, 3713, 3808
Zero-point energy: 7.067 eV
Entropy at 298.15 K (vibrations below 60 cm^-1 counted as 60): 505.0 J/(mol K)
Rotational constants (GHz): 0.890, 0.487, 0.417

C#C[C@@H](O)C[N@]1[C@@H]2C[C@@H](N(O)C=C)C[C@@H]21, C11H16N2O2:

31
C#C[C@@H](O)C[N@]1[C@@H]2C[C@@H](N(O)C=C)C[C@@H]21 C11H16N2O2
H -0.0965 -1.2603 2.1243
C 1.6915 -0.0442 -1.2869
C -3.0976 -2.7755 1.9506
H 1.9142 0.1533 2.0639
H 3.6334 1.3067 -0.9888
H -1.4253 1.6040 0.7076
H -3.3835 -3.8054 1.8095
H -1.0023 -0.9669 -0.6710
C -0.9485 -0.4637 0.2942
H 2.4828 0.2282 -3.2678
H -0.8619 1.3486 -0.9393
C 0.6777 1.3436 0.5919
H 0.6648 -1.9085 0.6785
C -0.7160 1.0462 0.0982
H 0.8982 2.3367 0.9563
N 1.8133 0.6564 -0.0216
C 1.2501 0.1159 1.2115
H 0.6657 -0.2339 -1.6131
N -2.2557 -0.7283 0.9037
C 0.9899 3.0228 -2.8389
C 1.6377 2.0293 -2.6211
C 2.4046 0.8010 -2.3436
H 2.2171 -0.9962 -1.2047
C -2.6002 -2.0920 0.9201
H -3.2286 -2.3236 2.9201
C 0.2442 -1.0045 1.1213
H -3.0099 0.3774 2.2342
H 0.4372 3.9063 -3.0414
H -2.4693 -2.5505 -0.0516
O -2.2475 -0.2069 2.2296
O 3.7204 1.0838 -1.9256

Frequencies (harmonic, cm-1): 35, 46, 62, 86, 100, 141, 165, 182, 212, 245, 282, 297, 304, 337, 391, 422, 431, 483, 528, 538, 566, 602, 641, 664, 667, 692, 707, 743, 784, 795, 824, 863, 870, 894, 912, 925, 957, 986, 991, 1026, 1033, 1048, 1073, 1094, 1122, 1132, 1140, 1147, 1189, 1205, 1255, 1273, 1279, 1296, 1315, 1320, 1321, 1336, 1354, 1360, 1367, 1384, 1410, 1431, 1443, 1443, 1476, 1488, 1496, 1689, 2166, 3032, 3055, 3062, 3074, 3076, 3094, 3107, 3113, 3170, 3174, 3181, 3187, 3278, 3461, 3722, 3820
Zero-point energy: 7.072 eV
Entropy at 298.15 K (vibrations below 60 cm^-1 counted as 60): 510.0 J/(mol K)
Rotational constants (GHz): 1.402, 0.303, 0.291